# Geometry and vibrations, calculated (gas phase, Å, at the energy minimum)

## C1CC[C@H]2[C@@H](C1)CC[C@H]1C[C@H]12, C11H18

29
C1CC[C@H]2[C@@H](C1)CC[C@H]1C[C@H]12
H -0.656 -1.431 -0.962
C -0.390 0.198 2.431
H -1.588 -0.132 0.653
H 0.826 1.698 0.739
H -1.174 -0.188 3.087
C 0.417 -2.083 1.475
H 0.846 -3.016 1.811
H -0.654 -0.711 -3.314
C 0.248 -0.975 -1.371
H 0.037 1.073 2.929
H 1.891 0.201 -0.720
H -0.563 -2.176 1.029
H -1.961 0.632 -1.679
C -0.313 1.878 -1.053
H -0.945 2.701 -0.713
C -0.977 0.657 1.098
C 0.696 -0.841 2.267
H 1.339 -0.965 3.128
H 0.894 -1.799 -1.682
C -0.146 -0.108 -2.560
H 0.753 0.302 -3.031
H 2.395 -1.311 0.948
H 0.565 2.330 -1.526
C 0.152 1.063 0.154
H -1.644 1.504 1.269
C -1.037 1.040 -2.100
H -1.325 1.666 -2.945
C 0.960 -0.171 -0.279
C 1.350 -1.035 0.918

Vibrational wavenumbers, cm⁻¹: 105, 159, 200, 274, 304, 337, 344, 372, 405, 456, 482, 568, 620, 633, 751, 770, 809, 822, 853, 864, 882, 915, 928, 947, 956, 1018, 1021, 1036, 1045, 1055, 1071, 1091, 1107, 1120, 1127, 1138, 1163, 1171, 1215, 1227, 1241, 1265, 1280, 1293, 1331, 1336, 1343, 1364, 1370, 1374, 1384, 1385, 1398, 1403, 1415, 1424, 1485, 1490, 1496, 1497, 1499, 1507, 1514, 2993, 3009, 3015, 3018, 3021, 3023, 3030, 3034, 3059, 3062, 3070, 3074, 3074, 3081, 3141, 3150, 3161, 3228
Zero-point energy: 710 kJ/mol
Entropy at 298.15 K (vibrations below 60 cm^-1 counted as 60): 386.0 J/(mol K)
Rotational constants (GHz): 2.011, 0.945, 0.754

## COC1(OCN(C)[C@H]2CCCOC2(N)N)CC1, C11H23N3O3

40
COC1(OCN(C)[C@H]2CCCOC2(N)N)CC1
H -0.187 2.941 0.069
C 3.038 0.565 0.105
H 1.523 -2.249 -3.070
C -1.225 1.234 -0.246
H -2.744 2.793 1.306
H -0.971 1.785 -2.160
H -0.147 -1.289 -1.278
C 2.135 -1.398 -2.816
N -0.437 2.116 0.600
H 0.055 -0.631 2.818
C 2.273 -1.069 -1.377
C -3.259 2.075 0.665
H 1.174 -1.732 2.017
H 3.672 -2.704 -1.841
H -4.091 1.013 2.329
C -1.397 -0.108 0.500
C 3.440 -1.676 -2.067
H -0.522 -2.194 2.199
C 0.249 -1.661 -0.336
N -0.695 1.002 -1.579
H 0.418 1.625 0.837
H -4.131 0.127 0.804
H 0.318 0.976 -1.538
C -2.205 0.113 1.775
H 4.044 0.143 0.046
H 2.524 0.157 0.975
N -0.071 -0.717 0.717
C 0.155 -1.350 2.009
H -4.181 2.522 0.299
H -1.999 -0.738 -0.168
H 2.127 -0.577 -3.516
O -2.482 1.824 -0.499
O 1.649 -1.875 -0.438
H -2.394 -0.839 2.270
H 3.102 1.646 0.185
C -3.524 0.792 1.423
H -1.646 0.748 2.463
H -0.176 -2.649 -0.116
O 2.310 0.286 -1.083
H 4.276 -1.029 -2.283

Vibrational wavenumbers, cm⁻¹: 34, 45, 71, 90, 111, 145, 172, 190, 195, 220, 256, 261, 275, 280, 295, 321, 332, 338, 354, 368, 389, 409, 433, 465, 495, 513, 537, 575, 603, 621, 664, 722, 769, 776, 860, 881, 888, 906, 908, 919, 940, 952, 959, 973, 1020, 1035, 1042, 1047, 1058, 1080, 1086, 1100, 1110, 1124, 1129, 1160, 1168, 1182, 1188, 1202, 1219, 1221, 1250, 1252, 1264, 1286, 1290, 1314, 1333, 1347, 1355, 1366, 1385, 1400, 1412, 1438, 1442, 1449, 1466, 1471, 1484, 1491, 1494, 1506, 1513, 1516, 1519, 1522, 1528, 1626, 1644, 2963, 2971, 2991, 3026, 3036, 3043, 3052, 3086, 3093, 3102, 3106, 3114, 3120, 3142, 3143, 3152, 3156, 3247, 3258, 3477, 3487, 3574, 3577
Zero-point energy: 933 kJ/mol
Entropy at 298.15 K (vibrations below 60 cm^-1 counted as 60): 549.1 J/(mol K)
Rotational constants (GHz): 0.931, 0.300, 0.275

## CN(C)C/N=C/C(N)=O, C5H11N3O

20
CN(C)C/N=C/C(N)=O
C 0.231 -1.757 0.169
C 1.303 0.240 -0.384
H 1.075 1.064 2.066
N 0.947 1.565 0.044
H -0.032 3.288 -0.581
H 2.057 -0.159 0.302
H 1.730 0.304 -1.385
H -1.936 -1.495 -1.061
C -0.895 -2.750 0.155
H 0.526 2.237 -1.885
N 0.153 -0.666 -0.470
C 0.396 1.580 1.388
N -1.968 -2.369 -0.567
H -0.589 1.101 1.453
H 0.298 2.612 1.721
H -0.922 1.801 -0.958
O -0.799 -3.798 0.768
C 0.076 2.251 -0.894
H -2.750 -2.989 -0.646
H 1.096 -2.061 0.765

Vibrational wavenumbers, cm⁻¹: 32, 76, 90, 132, 207, 235, 253, 266, 289, 349, 404, 450, 467, 572, 597, 639, 725, 854, 939, 968, 1017, 1052, 1074, 1090, 1109, 1122, 1191, 1220, 1328, 1334, 1366, 1394, 1406, 1443, 1468, 1488, 1492, 1502, 1512, 1526, 1603, 1697, 1772, 2974, 2988, 3004, 3063, 3077, 3080, 3088, 3121, 3124, 3600, 3747
Zero-point energy: 446 kJ/mol
Entropy at 298.15 K (vibrations below 60 cm^-1 counted as 60): 419.0 J/(mol K)
Rotational constants (GHz): 3.616, 0.746, 0.710